**Reaction energies, computed (isolated molecules, 298.15 K, ±2 kJ/mol)**

{"reaction": "C1CCC2CC2CNC1 + hydrogen ([H][H]) = CC1CCCCNCC1", "delta_h_kj_per_mol": -137.1}
{"reaction": "C1CCC2CC2CNC1 + chlorine (ClCl) = ClC1NCCCCC2CC21 + hydrogen chloride (Cl)", "delta_h_kj_per_mol": -145.2}
{"reaction": "C1CCC2CC2NC1 + chlorine (ClCl) = ClC12CC1CCCCN2 + hydrogen chloride (Cl)", "delta_h_kj_per_mol": -157.5}
{"reaction": "C1CCC2CC2NC1 + hydrogen ([H][H]) = CC1CCCCCN1", "delta_h_kj_per_mol": -154.6}
{"reaction": "C1CCC2CC2SC1 + hydrogen ([H][H]) = C1CCCSCCC1", "delta_h_kj_per_mol": -116.7}
{"reaction": "C1CCC2CC2SC1 + chlorine (ClCl) = ClC1CCCC2CC2S1 + hydrogen chloride (Cl)", "delta_h_kj_per_mol": -123.1}